# Tautomers, calculated (isolated molecules, 298.15 K, machine-learned potential, ±0.4 kcal/mol)

tautomer A                 tautomer B               ΔH (A to B) (kcal/mol)  ΔG (A to B) (kcal/mol)
N=C(O)C1CC=C(O)N1          NC(=O)C1CCC(=O)N1        -37.0                   -37.3
NC(O)=C1CC=C(O)N1          NC(=O)C1CCC(=O)N1        -49.8                   -49.2
NC(=O)C1CCC(O)=N1          NC(=O)C1CCC(=O)N1        -9.0                    -9.0
NC(O)=C1CCC(=O)N1          NC(=O)C1CCC(=O)N1        -22.6                   -21.9
NCC1CCC(O)=N1              NCC1CCC(=O)N1            -11.4                   -11.5
NCC1CC=C(O)N1              NCC1CCC(=O)N1            -26.2                   -26.5
OC1=NC(=C(O)O)CC1          O=C1CCC(C(=O)O)N1        -29.9                   -29.2
O=C1CCC(=C(O)O)N1          O=C1CCC(C(=O)O)N1        -24.3                   -23.4
OC1=CCC(=C(O)O)N1          O=C1CCC(C(=O)O)N1        -50.1                   -49.8
O=C(O)C1CCC(O)=N1          O=C1CCC(C(=O)O)N1        -10.2                   -10.5
OCCC1CC=C(O)N1             O=C1CCC(CCO)N1           -27.8                   -27.8
OCCC1CCC(O)=N1             O=C1CCC(CCO)N1           -9.9                    -10.3
OC1=CCC(CCl)N1             O=C1CCC(CCl)N1           -25.8                   -25.9
OC1=NC(CCl)CC1             O=C1CCC(CCl)N1           -10.8                   -11.1
OC1=NC(F)CC1               O=C1CCC(F)N1             -13.6                   -13.7
OC1=CCC(F)N1               O=C1CCC(F)N1             -26.2                   -26.2
OC1=CCC(O)N1               O=C1CCC(O)N1             -24.9                   -25.3
OC1=NC(O)CC1               O=C1CCC(O)N1             -11.2                   -11.3
[O-][NH+](O)c1ccc(O)[nH]1  O=C1CCC([N+](=O)[O-])N1  -43.3                   -42.5
O=C1CC=C([NH+]([O-])O)N1   O=C1CCC([N+](=O)[O-])N1  -36.7                   -36.2
O=C1CCC([NH+]([O-])O)=N1   O=C1CCC([N+](=O)[O-])N1  -36.5                   -35.6
O=[N+]([O-])C1CC=C(O)N1    O=C1CCC([N+](=O)[O-])N1  -24.2                   -24.3